## Electron affinities of radicals (calculated, gas phase, 298.15 K, machine-learned potential, ±2 kJ/mol)

radical: anion, electron affinity (kJ/mol)
O=C(O)[CH]O: O=C(O)[CH-]O, 122
COC(=O)C1CC[C](C(N)=O)C1: COC(=O)C1CC[C-](C(N)=O)C1, 134
COC(=O)[C]1CCC(C(N)=O)C1: COC(=O)[C-]1CCC(C(N)=O)C1, 182
CC(C)C(N)(C#N)[CH]C#N: CC(C)C(N)(C#N)[CH-]C#N, 219
CC(C)C([NH])(C#N)CC#N: CC(C)C([NH-])(C#N)CC#N, 223
[CH2]C(=O)Oc1cccc(CCC(F)(F)F)c1: [CH2-]C(=O)Oc1cccc(CCC(F)(F)F)c1, 227
OC([S])c1ccno1: OC([S-])c1ccno1, 285
COC(=O)C1CCC(C([NH])=O)C1: COC(=O)C1CCC(C([NH-])=O)C1, 287
CSC([N]C(=O)c1ccccc1)C(C)(C)C: CSC([N-]C(=O)c1ccccc1)C(C)(C)C, 301
CS(=O)(=O)[CH]BC1CC1: CS(=O)(=O)[CH-]BC1CC1, 304
[O]c1oc([N+](=O)[O-])cc1Br: O=[N+]([O-])c1cc(Br)c([O-])o1, 319
[O]C(=O)CO: O=C([O-])CO, 384